## Vibrations (computed, gas phase, harmonic)

### NNc1ncc([C@@H](O)[C@@]23NCCCC[C@@H]2CCO3)nc1Cl, C13H20ClN5O2

Vibrational wavenumbers, cm⁻¹: 21, 27, 37, 57, 96, 118, 140, 145, 150, 177, 189, 200, 200, 250, 265, 285, 288, 316, 345, 351, 384, 406, 422, 436, 471, 484, 513, 520, 535, 572, 610, 646, 670, 702, 721, 730, 758, 777, 795, 830, 843, 858, 864, 910, 936, 938, 947, 962, 995, 996, 1005, 1034, 1055, 1063, 1084, 1102, 1106, 1118, 1131, 1151, 1178, 1189, 1198, 1216, 1231, 1244, 1248, 1253, 1260, 1274, 1288, 1308, 1321, 1332, 1334, 1358, 1369, 1375, 1385, 1389, 1393, 1396, 1404, 1406, 1451, 1463, 1491, 1494, 1506, 1507, 1520, 1525, 1533, 1542, 1578, 1629, 1710, 3022, 3024, 3027, 3041, 3047, 3052, 3054, 3062, 3064, 3074, 3079, 3080, 3112, 3118, 3184, 3467, 3510, 3546, 3633, 3656
Zero-point energy: 215.7 kcal/mol
Entropy at 298.15 K (vibrations below 60 cm^-1 counted as 60): 594.6 J/(mol K)
Rotational constants (GHz): 0.478, 0.192, 0.167

### NNc1ncc([C@@H](O)[C@]23NCCCC[C@@H]2CCO3)nc1Cl, C13H20ClN5O2

Vibrational wavenumbers, cm⁻¹: 26, 43, 47, 93, 103, 118, 142, 155, 159, 184, 193, 217, 231, 243, 262, 297, 319, 339, 346, 356, 368, 415, 432, 444, 475, 493, 523, 533, 541, 586, 602, 640, 644, 658, 680, 731, 779, 792, 806, 808, 844, 856, 871, 896, 930, 950, 954, 966, 974, 995, 1006, 1038, 1041, 1084, 1096, 1104, 1108, 1129, 1139, 1157, 1170, 1185, 1207, 1222, 1235, 1237, 1243, 1270, 1276, 1280, 1287, 1303, 1322, 1342, 1356, 1362, 1364, 1374, 1383, 1387, 1391, 1399, 1402, 1419, 1434, 1477, 1479, 1492, 1496, 1506, 1517, 1526, 1532, 1537, 1573, 1628, 1710, 2974, 3007, 3015, 3036, 3038, 3041, 3048, 3070, 3075, 3076, 3088, 3091, 3098, 3126, 3223, 3466, 3541, 3547, 3627, 3639
Zero-point energy: 216.0 kcal/mol
Entropy at 298.15 K (vibrations below 60 cm^-1 counted as 60): 585.5 J/(mol K)
Rotational constants (GHz): 0.539, 0.187, 0.166